# Heats of reaction (computed, isolated molecules, 298.15 K, from a machine-learned potential, ±0.8 kcal/mol)

reaction: heat of reaction (kcal/mol)
CSc1cc(C(C)C)cc(C(C)C)c1 + ClCl = CSc1cc(C(C)C)c(Cl)c(C(C)C)c1 + Cl: -28.7
CSc1cc(C(C)C)cc(C(C)C)c1 + ClCl = CSc1cc(C(C)C)cc(C(C)(C)Cl)c1 + Cl: -30.4
CSc1cc(C(C)C)cc(C(C)C)c1 + ClCl = CC(C)c1cc(SCCl)cc(C(C)C)c1 + Cl: -26.9
CSc1cc(C(C)C)cc(C(C)C)c1 + C = CC + CCc1cc(SC)cc(C(C)C)c1: 4.7